**Bonds broken and formed, computed (isolated molecules, 298.15 K, bond dissociation enthalpies in kJ/mol, ±2 kJ/mol)**

CS(=O)(=O)N1CC1Cl + CCl → CC1CN1S(C)(=O)=O + ClCl: ΔH 66 kJ/mol
  broken: C-Cl in CS(=O)(=O)N1CC1Cl 372, C-Cl in CCl 350
  formed: C-C in CC1CN1S(C)(=O)=O 414, Cl-Cl in ClCl 242